Arch cut from potassium bromide, K17Br17, calculated:

Root-mean-square spreads of the atoms along three axes (Å): as cut 9.0 × 3.7 × 1.6, relaxed 5.4 × 2.5 × 1.9

Energy released: 5.1 eV, ±2%

Wagon cut from gold, Au62:

Root-mean-square spreads of the atoms along three axes (Å): as cut 5.2 × 4.4 × 2.1, relaxed 3.7 × 3.1 × 1.9

Energy released: 36.0 eV, error not measured

Wagon cut from silicon, H70Si66, heated, 1.5 ps at each temperature:

| temperature (K) | bonds left from before heating | pieces | outcome |
| --- | --- | --- | --- |
| 300 | 100% | 1 | holds its shape |
| 700 | 100% | 1 | holds its shape |
| 1100 | 100% | 1 | holds its shape |
| 1600 | 100% | 1 | holds its shape |
| 2200 | 100% | 1 | holds its shape |